Computed effects of one substituent (isolated molecules, 298.15 K, ±0.5 kcal/mol):

Bond dissociation enthalpy

substituent: molecule; product; bond dissociation enthalpy (kcal/mol)
- 4-aminophenyl: C#CC1=CC(c2ccc(N)cc2)C1; C#CC1=[C]C(c2ccc(N)cc2)C1 + [H]; 112.1
- H: C#CC1=CCC1; C#CC1=[C]CC1 + [H]; 112.3
- 4-fluorophenyl: C#CC1=CC(c2ccc(F)cc2)C1; C#CC1=[C]C(c2ccc(F)cc2)C1 + [H]; 112.4
- methoxy: C#CC1=CC(OC)C1; C#CC1=[C]C(OC)C1 + [H]; 112.4
- cyanomethyl: C#CC1=CC(CC#N)C1; C#CC1=[C]C(CC#N)C1 + [H]; 112.8
- carboxy: C#CC1=CC(C(=O)O)C1; C#CC1=[C]C(C(=O)O)C1 + [H]; 113.4

substituent: molecule; product; bond dissociation enthalpy (kcal/mol)
- amino: NC(O)C(=O)OCC(F)(F)F; N[CH]C(=O)OCC(F)(F)F + [OH]; 78.5
- phenyl: O=C(OCC(F)(F)F)C(O)c1ccccc1; O=C([CH]c1ccccc1)OCC(F)(F)F + [OH]; 79.1
- mercapto: O=C(OCC(F)(F)F)C(O)S; O=C([CH]S)OCC(F)(F)F + [OH]; 79.1
- methylthio: CSC(O)C(=O)OCC(F)(F)F; CS[CH]C(=O)OCC(F)(F)F + [OH]; 80.9
- cyclopropyl: O=C(OCC(F)(F)F)C(O)C1CC1; O=C([CH]C1CC1)OCC(F)(F)F + [OH]; 85.7
- acetyl: CC(=O)C(O)C(=O)OCC(F)(F)F; CC(=O)[CH]C(=O)OCC(F)(F)F + [OH]; 87.5
- methoxy: COC(O)C(=O)OCC(F)(F)F; CO[CH]C(=O)OCC(F)(F)F + [OH]; 89.4
- ethyl: CCC(O)C(=O)OCC(F)(F)F; CC[CH]C(=O)OCC(F)(F)F + [OH]; 89.6
- tert-butyl: CC(C)(C)C(O)C(=O)OCC(F)(F)F; CC(C)(C)[CH]C(=O)OCC(F)(F)F + [OH]; 89.6
- H: O=C(CO)OCC(F)(F)F; [CH2]C(=O)OCC(F)(F)F + [OH]; 90.3
- hydroxymethyl: O=C(OCC(F)(F)F)C(O)CO; O=C([CH]CO)OCC(F)(F)F + [OH]; 91.5
- methylsulfonyl: CS(=O)(=O)C(O)C(=O)OCC(F)(F)F; CS(=O)(=O)[CH]C(=O)OCC(F)(F)F + [OH]; 93.3

Deprotonation enthalpy

substituent: molecule; product; deprotonation enthalpy (kcal/mol)
- carboxy: O=CC(=O)CC(=O)O; O=CC(=O)[CH-]C(=O)O; 319.2
- formyl: O=CCC(=O)C=O; O=C[CH-]C(=O)C=O; 326.1
- ethynyl: C#CCC(=O)C=O; C#C[CH-]C(=O)C=O; 336.0
- propynyl: CC#CCC(=O)C=O; CC#C[CH-]C(=O)C=O; 339.5
- chloro: O=CC(=O)CCl; O=CC(=O)[CH-]Cl; 340.6
- hydroxy: O=CC(=O)CO; O=CC(=O)[CH-]O; 342.0
- 2-oxopropyl: CC(=O)CCC(=O)C=O; CC(=O)C[CH-]C(=O)C=O; 342.6
- fluoro: O=CC(=O)CF; O=CC(=O)[CH-]F; 346.2
- H: CC(=O)C=O; [CH2-]C(=O)C=O; 353.7